# Reaction enthalpies from bond strengths (computed, isolated molecules, 298.15 K, bond dissociation enthalpies in kcal/mol, machine-learned potential, ±0.5 kcal/mol)

CC(Cl)S(C)(=O)=O + BrBr → Br + CC(Cl)(Br)S(C)(=O)=O: ΔH -6.5 kcal/mol
  broken: H-C in CC(Cl)S(C)(=O)=O 96.3, Br-Br in BrBr 46.0
  formed: H-Br in Br 87.2, C-Br in CC(Cl)(Br)S(C)(=O)=O 61.6